Reaction energies (calculated, gas phase, 298.15 K, ±0.7 kcal/mol):

reaction	type	heat of reaction (kcal/mol)
CC(=O)c1ccc(Cl)nn1 + nitric acid, O[N+](=O)[O-] = CC(=O)c1nnc(Cl)cc1[N+](=O)[O-] + water, O	nitration of the aromatic ring with nitric acid	-17.9
CC(=O)c1ccc(Cl)nn1 + methane, C = acetaldehyde, CC=O + Cc1ccc(Cl)nn1	exchange of groups with methane	8.7